## Geometry and vibrations of CC[C@H]1C[C@H](Cl)C[C@@]2(C(=O)OC)OCOC[C@H]12, C12H19ClO4, calculated (gas phase, Å, at the energy minimum)

36
C12H19ClO4
C 2.70 2.84 0.09
C 1.28 2.44 0.48
C 0.95 0.97 0.24
C 1.91 0.06 1.00
C 1.59 -1.42 0.86
Cl 2.07 -1.99 -0.79
C 0.13 -1.75 1.13
C -0.84 -0.83 0.40
C -0.89 -1.16 -1.11
O -0.73 -0.38 -2.01
O -1.18 -2.45 -1.29
C -1.21 -2.86 -2.66
O -2.13 -1.10 0.94
C -3.10 -0.21 0.44
O -2.83 1.12 0.76
C -1.59 1.55 0.20
C -0.48 0.63 0.68
H 3.44 2.36 0.72
H 2.83 3.91 0.18
H 2.90 2.55 -0.94
H 0.58 3.06 -0.08
H 1.11 2.68 1.54
H 1.05 0.78 -0.84
H 1.86 0.30 2.06
H 2.94 0.22 0.68
H 2.22 -2.01 1.52
H -0.09 -2.79 0.90
H -0.05 -1.59 2.20
H -1.43 -3.92 -2.64
H -0.24 -2.68 -3.12
H -1.98 -2.31 -3.20
H -4.04 -0.48 0.91
H -3.17 -0.32 -0.66
H -1.45 2.56 0.55
H -1.66 1.55 -0.90
H -0.50 0.70 1.78

Vibrational wavenumbers, cm⁻¹: 56, 66, 92, 97, 115, 134, 162, 163, 172, 189, 219, 241, 249, 303, 308, 340, 362, 366, 369, 422, 441, 474, 487, 513, 576, 597, 627, 686, 723, 783, 792, 822, 881, 893, 913, 926, 962, 978, 995, 1025, 1044, 1053, 1074, 1084, 1108, 1111, 1129, 1145, 1155, 1179, 1184, 1204, 1208, 1217, 1241, 1259, 1269, 1281, 1293, 1299, 1335, 1338, 1348, 1362, 1368, 1380, 1386, 1396, 1410, 1414, 1420, 1439, 1474, 1479, 1488, 1496, 1496, 1505, 1508, 1514, 1518, 1527, 1781, 2973, 2997, 3006, 3014, 3040, 3048, 3050, 3062, 3064, 3076, 3104, 3108, 3113, 3122, 3128, 3134, 3146, 3152, 3183
Zero-point energy: 807 kJ/mol
Entropy at 298.15 K (vibrations below 60 cm^-1 counted as 60): 537.3 J/(mol K)
Rotational constants (GHz): 0.506, 0.445, 0.304